## Deprotonation enthalpies, calculated (gas phase, 298.15 K, ±2 kJ/mol)

### CC(=O)NCOC(=O)CC(N)=O

| ion formed | atom | deprotonation enthalpy (kJ/mol) |
| --- | --- | --- |
| CC(=O)NCOC(=O)[CH-]C(N)=O | C | 1407 |
| CC(=O)[N-]COC(=O)CC(N)=O | N | 1417 |
| CC(=O)NCOC(=O)CC([NH-])=O | N | 1438 |
| [CH2-]C(=O)NCOC(=O)CC(N)=O | C | 1520 |

### CC(=O)NCOC(=O)CC1CC1

| ion formed | atom | deprotonation enthalpy (kJ/mol) |
| --- | --- | --- |
| CC(=O)[N-]COC(=O)CC1CC1 | N | 1481 |
| CC(=O)NCOC(=O)[CH-]C1CC1 | C | 1503 |
| [CH2-]C(=O)NCOC(=O)CC1CC1 | C | 1545 |